**Reaction energies (calculated, isolated molecules, 298.15 K, ±3 kJ/mol)**

reaction: type | ΔH (kJ/mol)
N#Cc1ccc2cc(CN)oc2c1 + C = C#N + Cc1ccc2cc(CN)oc2c1: exchange of groups with methane | 39.4
N#Cc1ccc2cc(CN)oc2c1 + ClCl = N#Cc1ccc2cc(CN)oc2c1Cl + Cl: chlorination of the aromatic ring | -108.5